## Proton affinities of NCc1ccc(C=O)o1, computed (isolated molecules, 298.15 K, machine-learned potential, ±0.5 kcal/mol)

| ion formed | atom | proton affinity (kcal/mol) |
| --- | --- | --- |
| [NH3+]Cc1ccc(C=O)o1 | N | 213.9 |
| NCc1ccc(C=[OH+])o1 | O | 208.1 |